Enthalpies of isomers of C13H15NO, calculated (isolated molecules, 298.15 K, ±0.03 eV):

isomer	relative enthalpy (eV)
C=C[C@H](O/C=C\c1ccncc1)C1CC1	2.584
C=C/C=C/CO[C@H](C=C)c1ccncc1	2.442
COC[C@H]1CC[C@@H]1c1ccc(C#N)cc1	1.481
CC(=O)CC1=C[C@H](c2ccc(N)cc2)C1	1.346
O=C(CC1CCC1)/N=C/c1ccccc1	1.082
CC(=O)Nc1cccc(/C=C/C2CC2)c1	0.891
CC(=O)C/C=C/C=C/c1ccc(N)cc1	0.791
CC(=O)N/C=C\[C@H]1C[C@@H]1c1ccccc1	0.782
C=CC[C@H]1NC(=O)[C@H]1c1ccc(C)cc1	0.775
CC(=O)N/C=C/c1cccc(C2CC2)c1	0.768
C=C(C)[C@H]1C(=O)N[C@@H]1c1ccc(C)cc1	0.639
N#Cc1ccc([C@@H]2CC[C@H](O)CC2)cc1	0.000